Vibrations (calculated, gas phase, harmonic)

**CC(=O)NC/C=N/CS, C5H10N2OS**

Vibrational wavenumbers, cm⁻¹: 29, 42, 55, 88, 125, 162, 202, 235, 246, 343, 396, 449, 483, 620, 644, 661, 741, 802, 878, 940, 996, 1012, 1053, 1057, 1062, 1099, 1190, 1241, 1251, 1273, 1315, 1382, 1394, 1413, 1482, 1489, 1491, 1502, 1550, 1720, 1745, 2710, 3018, 3025, 3043, 3052, 3059, 3124, 3146, 3148, 3630
Zero-point energy: 95.5 kcal/mol
Entropy at 298.15 K (vibrations below 60 cm^-1 counted as 60): 443.7 J/(mol K)
Rotational constants (GHz): 3.355, 0.475, 0.438

**CC(=O)NC/C=N/CS(C)(=O)=O, C6H12N2O3S**

Vibrational wavenumbers, cm⁻¹: 25, 31, 48, 49, 74, 114, 156, 184, 219, 233, 249, 266, 335, 350, 398, 459, 461, 474, 522, 620, 642, 682, 705, 775, 873, 924, 960, 975, 995, 1004, 1023, 1059, 1062, 1102, 1168, 1188, 1220, 1251, 1270, 1297, 1351, 1381, 1383, 1401, 1414, 1457, 1464, 1475, 1481, 1489, 1500, 1546, 1716, 1748, 3028, 3029, 3054, 3059, 3064, 3070, 3130, 3144, 3149, 3171, 3179, 3635
Zero-point energy: 120.0 kcal/mol
Entropy at 298.15 K (vibrations below 60 cm^-1 counted as 60): 501.7 J/(mol K)
Rotational constants (GHz): 2.064, 0.312, 0.296

**CC(=O)NC/C=N\CS(C)(=O)=O, C6H12N2O3S**

Vibrational wavenumbers, cm⁻¹: 22, 43, 50, 58, 83, 104, 171, 181, 199, 272, 289, 325, 351, 396, 431, 453, 493, 543, 567, 580, 626, 669, 711, 791, 857, 908, 947, 975, 1003, 1010, 1011, 1034, 1061, 1111, 1141, 1165, 1222, 1272, 1290, 1301, 1353, 1362, 1370, 1408, 1417, 1455, 1465, 1468, 1482, 1494, 1497, 1554, 1707, 1743, 3054, 3060, 3064, 3085, 3119, 3126, 3145, 3150, 3151, 3173, 3181, 3626
Zero-point energy: 120.7 kcal/mol
Entropy at 298.15 K (vibrations below 60 cm^-1 counted as 60): 494.2 J/(mol K)
Rotational constants (GHz): 1.679, 0.417, 0.377

**CC(=O)NC/C=N/Cc1ccccc1, C11H14N2O**

Vibrational wavenumbers, cm⁻¹: 10, 24, 31, 52, 58, 108, 162, 182, 226, 243, 293, 344, 371, 409, 441, 492, 498, 595, 625, 629, 647, 679, 710, 768, 813, 858, 872, 921, 954, 987, 992, 1002, 1006, 1019, 1024, 1049, 1056, 1062, 1075, 1108, 1173, 1187, 1198, 1232, 1237, 1250, 1273, 1333, 1354, 1365, 1383, 1399, 1413, 1481, 1489, 1491, 1498, 1504, 1534, 1549, 1636, 1655, 1723, 1745, 2998, 3024, 3038, 3052, 3058, 3076, 3141, 3151, 3171, 3177, 3188, 3197, 3208, 3621
Zero-point energy: 146.7 kcal/mol
Entropy at 298.15 K (vibrations below 60 cm^-1 counted as 60): 501.3 J/(mol K)
Rotational constants (GHz): 1.359, 0.272, 0.248